# Conformers (calculated, isolated molecules, atoms numbered as in the SMILES, hydrogens last, machine-learned potential, ±0.004 eV)

## COP(=O)(OC)O[C@H](C)CCC(C)C

conformer,shape,ΔE (eV)
1,C1-O2-P3-O4 38°; O2-P3-O5-C6 -56°; O2-P3-O7-C8 -76°; P3-O7-C8-C9 -94°; O7-C8-C10-C11 -64°,0.000
2,C1-O2-P3-O4 -53°; O2-P3-O5-C6 -53°; O2-P3-O7-C8 -157°; P3-O7-C8-C9 -79°; O7-C8-C10-C11 -63°,0.004
3,C1-O2-P3-O4 42°; O2-P3-O5-C6 172°; O2-P3-O7-C8 -84°; P3-O7-C8-C9 -97°; O7-C8-C10-C11 -64°,0.024
4,C1-O2-P3-O4 38°; O2-P3-O5-C6 -57°; O2-P3-O7-C8 -76°; P3-O7-C8-C9 -100°; O7-C8-C10-C11 -177°,0.035
5,C1-O2-P3-O4 179°; O2-P3-O5-C6 179°; O2-P3-O7-C8 -90°; P3-O7-C8-C9 53°; O7-C8-C10-C11 -54°,0.049

## C=Cc1ccc(N(C)C)[nH]1

conformer,shape,ΔE (eV)
1,C1-C2-C3-C4 -177°; C5-C6-N7-C8 121°,0.000
2,C1-C2-C3-C4 9°; C5-C6-N7-C8 117°,0.073

## c1csc(-c2cc(C3CCC3)n[nH]2)c1

conformer,shape,ΔE (eV)
1,S3-C4-C5-C6 0°; C6-C7-C8-C9 53°,0.000
2,S3-C4-C5-C6 -32°; C6-C7-C8-C9 -158°,0.001
3,S3-C4-C5-C6 -145°; C6-C7-C8-C9 -101°,0.003
4,S3-C4-C5-C6 179°; C6-C7-C8-C9 53°,0.006
5,S3-C4-C5-C6 -1°; C6-C7-C8-C9 -128°,0.007